Electron affinities of radicals, calculated (isolated molecules, 298.15 K, from a machine-learned potential, ±0.4 kcal/mol)

radical,anion,electron affinity (kcal/mol)
[NH]c1cc(N)[nH]n1,[NH-]c1cc(N)[nH]n1,28.6
[NH]c1cc(N)n[nH]1,[NH-]c1cc(N)n[nH]1,35.5
NC1=CC(N)=N[N]1,Nc1cc(N)[n-]n1,43.0
C#CC1C[CH]C1=O,C#CC1C[CH-]C1=O,48.6
C#C[C]1CCC1=O,C#C[C-]1CCC1=O,48.7
[C]#CCC=CSCC=C,[C-]#CCC=CSCC=C,72.4
[C]#CC1CCC1=O,[C-]#CC1CCC1=O,73.8
[C]#CC(C)CBr,[C-]#CC(C)CBr,75.7
[O]B(O)COC(=O)O,O=C(O)OCB([O-])O,77.1
[O]C(=O)OCB(O)O,O=C([O-])OCB(O)O,94.5